# Computed enthalpies of isomers (isolated molecules, 298.15 K)

## C6H12O2Si (±0.19 kcal/mol)

| isomer | relative enthalpy (kcal/mol) |
| --- | --- |
| O=CC[C@@H](C[SiH3])[C@@H]1CO1 | 0.0 |
| O=CC[C@@H](C[SiH3])[C@H]1CO1 | 0.0 |

## C6H3N3O4 (±0.6 kcal/mol)

| isomer | relative enthalpy (kcal/mol) |
| --- | --- |
| O=C(O)c1ncc2c(O)onc2n1 | 0.0 |
| N#Cc1oc(C(N)=O)cc1[N+](=O)[O-] | 44.1 |

## C7H14NP (±0.19 kcal/mol)

| isomer | relative enthalpy (kcal/mol) |
| --- | --- |
| C=C(/C=C/P(C)C)CN | 0.0 |
| C=C(/C=C\P(C)C)CN | 2.8 |

## C4H10FNS (±0.3 kcal/mol)

| isomer | relative enthalpy (kcal/mol) |
| --- | --- |
| NC[C@@H](S)CCF | 0.0 |
| CS[C@@H](F)CCN | 0.6 |
| CSC[C@@H](N)CF | 0.6 |
| CN(C)CSCF | 14.0 |

## C11H14NO2P (±0.7 kcal/mol)

| isomer | relative enthalpy (kcal/mol) |
| --- | --- |
| CP(C)[C@@H]1C(=O)OC[C@H]1c1ccncc1 | 0.0 |
| C/C(=C\c1ccc([N+](=O)[O-])cc1)P(C)C | 73.1 |

## C4H7ClN2OS (±0.4 kcal/mol)

| isomer | relative enthalpy (kcal/mol) |
| --- | --- |
| CC(=O)NC(=S)NCCl | 0.0 |
| C[S@@](=O)C[C@](N)(Cl)C#N | 43.1 |
| C[S@@](=O)[C@@](N)(C#N)CCl | 43.6 |

## C7H7FN2O (±0.2 kcal/mol)

| isomer | relative enthalpy (kcal/mol) |
| --- | --- |
| Nc1ccc(/C=N/O)c(F)c1 | 0.0 |
| Nc1ccc(/C=N\O)c(F)c1 | 1.7 |

## C7H10F2O3S (±0.2 kcal/mol)

| isomer | relative enthalpy (kcal/mol) |
| --- | --- |
| C=C[C@@H](OC(=O)CC(F)F)[S@@](C)=O | 0.0 |
| C=C[C@@H](OC(=O)CC(F)F)[S@](C)=O | 0.3 |